## Bonds broken and formed, computed (isolated molecules, 298.15 K, bond dissociation enthalpies in kcal/mol, machine-learned potential, ±0.5 kcal/mol)

N#CCN=CCBr + methane, C -> CCN=CCBr + hydrogen cyanide, C#N
Broken: C-C in N#CCN=CCBr 103.9, C-H in methane, C 104.7
Formed: C-C in CCN=CCBr 77.8, C-H in hydrogen cyanide, C#N 126.3
ΔH = 208.6 - 204.1 = 4.5 kcal/mol

N#CCN=CCCO + water, O -> OCCC=NO + acetonitrile, CC#N
Broken: N-C in N#CCN=CCCO 66.0, O-H in water, O 118.6
Formed: N-O in OCCC=NO 61.9, C-H in acetonitrile, CC#N 96.3
ΔH = 184.6 - 158.2 = 26.4 kcal/mol

NC(=O)CC=NCCO + hydrogen chloride, Cl -> NCl + O=CCC=NCCO
Broken: N-C in NC(=O)CC=NCCO 100.6, Cl-H in hydrogen chloride, Cl 103.0
Formed: N-Cl in NCl 61.3, C-H in O=CCC=NCCO 89.4
ΔH = 203.6 - 150.7 = 52.9 kcal/mol

NC(=O)CC=NCCl + ammonia, N -> NC(=O)CC=NC(N)Cl + hydrogen, [H][H]
Broken: C-H in NC(=O)CC=NCCl 86.5, N-H in ammonia, N 107.2
Formed: C-N in NC(=O)CC=NC(N)Cl 79.0, H-H in hydrogen, [H][H] 104.1
ΔH = 193.7 - 183.1 = 10.6 kcal/mol

NC(=O)CC=NCO + water, O -> hydroxylamine, NO + O=CCC=NCO
Broken: N-C in NC(=O)CC=NCO 100.3, O-H in water, O 118.6
Formed: N-O in hydroxylamine, NO 63.6, C-H in O=CCC=NCO 89.5
ΔH = 218.9 - 153.1 = 65.8 kcal/mol

NCC=NCC1CC1 + hydrogen peroxide, OO -> NCC=NCO + hydroxycyclopropane, OC1CC1
Broken: C-C in NCC=NCC1CC1 87.8, O-O in hydrogen peroxide, OO 50.1
Formed: C-O in NCC=NCO 85.7, C-O in hydroxycyclopropane, OC1CC1 102.7
ΔH = 137.9 - 188.4 = -50.5 kcal/mol